Calculated positions (Å), relaxed molecules. Atoms in no particular order

atom,x (Å),y (Å),z (Å)
H1,3.142,1.408,-1.585
H2,-0.015,-0.944,-0.859
C3,-0.300,0.208,0.876
H4,0.958,2.018,1.180
H5,2.982,2.312,-0.064
H6,3.299,0.559,-0.030
H7,-2.777,0.219,-0.249
C8,-1.286,-2.030,0.486
C9,-0.830,-0.732,-0.168
H10,-2.374,-0.724,-1.682
O11,1.390,1.103,-0.622
C12,2.785,1.360,-0.562
H13,-1.617,0.850,-1.425
H14,-1.653,-2.730,-0.265
H15,-1.017,0.505,1.639
H16,-2.097,-1.843,1.192
C17,0.826,1.092,0.626
O18,1.014,-0.077,1.411
H19,-0.467,-2.503,1.026
C20,-1.965,-0.053,-0.926

Bonds of each atom but hydrogen, with their lengths:
C3: C9 1.501, H15 1.088, C17 1.453, O18 1.447
C8: C9 1.523, H14 1.090, H16 1.091, H19 1.089
C9: H2 1.089, C3 1.501, C8 1.523, C20 1.524
O11: C12 1.420, C17 1.370
C12: H1 1.085, H5 1.092, H6 1.090, O11 1.420
C17: C3 1.453, H4 1.087, O11 1.370, O18 1.421
O18: C3 1.447, C17 1.421
C20: H7 1.092, C9 1.524, H10 1.090, H13 1.089

SMILES: CO[C@@H]1O[C@@H]1C(C)C

Atoms in the order of the SMILES: C12, O11, C17, O18, C3, C9, C20, C8

atom,x (Å),y (Å),z (Å)
C1,-3.167,-0.242,-2.444
H2,-0.119,-2.907,1.026
C3,0.537,-0.769,-0.735
C4,3.121,1.002,1.438
H5,0.341,-0.387,-1.736
F6,-4.266,0.055,-1.742
H7,0.840,3.486,1.138
C8,-1.943,-0.877,-0.585
C9,2.478,0.026,0.682
C10,-0.658,-1.972,1.187
H11,4.076,0.786,1.894
H12,-0.106,-1.403,1.936
C13,0.665,1.539,0.260
O14,-2.044,-0.079,-1.727
C15,2.534,2.250,1.604
F16,-3.316,-1.492,-2.882
C17,-0.752,-1.195,-0.089
H18,2.939,-0.945,0.551
C19,1.248,0.284,0.082
H20,-0.295,1.749,-0.197
H21,-1.642,-2.207,1.589
H22,-2.884,-1.152,-0.132
F23,-3.108,0.566,-3.485
H24,1.185,-1.641,-0.834
H25,3.032,3.011,2.190
C26,1.302,2.516,1.013

Bonds of each atom but hydrogen, with their lengths:
C1: F6 1.337, O14 1.342, F16 1.333, F23 1.319
C3: H5 1.089, C17 1.503, C19 1.511, H24 1.091
C4: C9 1.392, H11 1.080, C15 1.389
F6: C1 1.337
C8: O14 1.397, C17 1.329, H22 1.080
C9: C4 1.392, H18 1.083, C19 1.393
C10: H2 1.091, H12 1.091, C17 1.497, H21 1.089
C13: C19 1.395, H20 1.084, C26 1.388
O14: C1 1.342, C8 1.397
C15: C4 1.389, H25 1.082, C26 1.392
F16: C1 1.333
C17: C3 1.503, C8 1.329, C10 1.497
C19: C3 1.511, C9 1.393, C13 1.395
F23: C1 1.319
C26: H7 1.082, C13 1.388, C15 1.392

Double bond: C8=C17
Aromatic bonds: C4:C9, C4:C15, C9:C19, C13:C19, C13:C26, C15:C26

SMILES: C/C(=C/OC(F)(F)F)Cc1ccccc1

Atoms in the order of the SMILES: C10, C17, C8, O14, C1, F6, F16, F23, C3, C19, C13, C26, C15, C4, C9